One bond to hydrogen stretched or pressed: calculated positions (Å) and forces (eV/Å, ±0.009); atoms in the order of the SMILES, hydrogens last

molecule                             bond     relaxed length (Å)  length (Å)  force on H, away from its neighbour (eV/Å)  energy above the relaxed shape (eV)
C=C(/C=C/[C@H]1CO1)[Si](C)(C)C       C4–H15   1.083               0.997       3.815                                       0.151
COc1ccc(C2CC2)[nH]1                  C4–H14   1.075               1.182       -2.913                                      0.174
NCCC(O)(O)F                          C2–H11   1.092               1.312       -3.739                                      0.504
C=C[C@H](OC(=O)Cc1ccc(Cl)cc1)C(N)=O  C10–H25  1.080               1.403       -4.843                                      1.054

# C=C(/C=C/[C@H]1CO1)[Si](C)(C)C

27
positions, forces
C 2.328 -0.860 -1.136 0.023 -0.007 0.024
C 1.200 -0.486 -0.503 -0.009 -0.004 -0.004
C 1.155 -0.637 0.953 0.103 -0.037 0.059
C 0.131 -0.306 1.752 3.048 -1.377 1.372
C 0.173 -0.480 3.211 0.098 -0.032 -0.017
C -0.621 0.371 4.101 0.000 0.008 0.017
O -1.036 -0.963 3.821 -0.013 -0.006 -0.006
Si -0.245 0.189 -1.504 -0.005 0.003 -0.022
C 0.229 0.196 -3.311 0.005 -0.011 0.009
C -0.628 1.944 -0.986 -0.017 0.007 -0.027
C -1.747 -0.900 -1.283 -0.001 -0.018 0.000
H 2.441 -0.784 -2.208 -0.003 0.003 -0.014
H 3.177 -1.256 -0.586 -0.014 0.005 -0.007
H 2.046 -1.055 1.416 0.008 -0.004 -0.020
H -0.716 0.072 1.385 -3.232 1.445 -1.421
H 1.076 -0.929 3.612 -0.003 -0.001 0.018
H -0.281 0.545 5.114 -0.002 -0.001 -0.013
H -1.244 1.144 3.668 -0.004 0.007 0.000
H 1.090 0.836 -3.503 0.005 0.001 -0.002
H 0.462 -0.807 -3.673 -0.002 0.006 0.000
H -0.604 0.576 -3.905 -0.006 0.003 -0.001
H 0.250 2.580 -1.110 0.002 0.002 0.003
H -0.946 2.017 0.053 -0.004 -0.005 0.017
H -1.427 2.353 -1.609 0.018 -0.009 0.019
H -2.577 -0.526 -1.884 -0.002 0.004 -0.003
H -1.531 -1.919 -1.610 0.002 0.011 0.004
H -2.082 -0.952 -0.247 0.004 0.005 0.012

# COc1ccc(C2CC2)[nH]1

21
positions, forces
C 3.433 1.709 -0.395 0.016 0.020 -0.024
O 2.419 1.004 -1.089 -0.014 -0.018 0.008
C 1.454 0.522 -0.277 0.128 0.076 -0.015
C 1.241 0.584 1.075 1.537 1.217 1.915
C 0.020 -0.129 1.313 0.025 0.029 0.088
C -0.454 -0.587 0.114 -0.028 -0.020 0.005
C -1.647 -1.375 -0.236 -0.005 0.014 0.012
C -2.858 -0.680 -0.817 0.001 -0.014 -0.013
C -2.891 -1.213 0.587 0.007 0.012 -0.001
N 0.443 -0.181 -0.858 0.011 0.007 0.012
H 4.143 2.040 -1.145 -0.001 -0.006 -0.003
H 3.928 1.059 0.326 0.003 -0.004 0.005
H 3.013 2.572 0.123 -0.002 0.007 0.011
H 1.926 1.117 1.878 -1.681 -1.312 -1.985
H -0.447 -0.291 2.270 0.003 -0.002 -0.015
H -1.461 -2.374 -0.611 0.003 -0.003 -0.001
H -3.425 -1.201 -1.573 0.004 0.000 0.006
H -2.792 0.390 -0.940 0.000 0.013 0.001
H -2.857 -0.493 1.390 0.004 -0.005 0.002
H -3.481 -2.094 0.781 -0.009 -0.010 0.003
H 0.354 -0.332 -1.844 -0.001 0.000 -0.010

# NCCC(O)(O)F

15
positions, forces
N 0.628 0.582 -1.592 0.201 -0.237 0.143
C 1.163 -0.311 -0.551 1.593 -2.277 -1.391
C 0.033 -0.885 0.288 0.078 -0.203 -0.132
C -0.754 0.188 1.017 0.020 0.087 -0.008
O -1.675 -0.398 1.840 0.013 -0.027 -0.018
O -1.375 1.092 0.202 -0.018 -0.008 0.025
F 0.159 0.888 1.816 -0.001 -0.001 -0.009
H 1.370 1.132 -2.004 -0.002 -0.007 0.010
H 0.213 0.041 -2.340 -0.032 -0.001 -0.005
H 1.816 0.280 0.088 0.120 -0.154 -0.111
H 1.874 -1.295 -1.048 -1.991 2.797 1.483
H 0.433 -1.568 1.034 0.002 0.008 -0.006
H -0.670 -1.441 -0.335 0.014 0.011 0.020
H -2.326 0.277 2.054 0.004 0.005 -0.001
H -0.769 1.251 -0.549 0.000 0.008 -0.002

# C=C[C@H](OC(=O)Cc1ccc(Cl)cc1)C(N)=O

29
positions, forces
C -0.538 3.717 -0.754 0.015 0.002 0.006
C 0.355 3.447 0.194 -0.023 -0.004 -0.019
C 1.087 2.149 0.333 0.005 -0.002 0.022
O 0.601 1.220 -0.638 -0.010 -0.025 -0.019
C 1.480 0.283 -1.064 -0.001 0.026 0.012
O 2.638 0.251 -0.752 0.016 -0.005 -0.006
C 0.772 -0.739 -1.920 -0.009 0.013 0.001
C -0.090 -1.597 -1.027 -0.101 0.006 0.012
C 0.478 -2.645 -0.305 0.204 -0.254 0.166
C -0.283 -3.395 0.583 1.769 -3.121 2.136
C -1.627 -3.088 0.749 0.032 -0.334 0.265
Cl -2.583 -4.014 1.854 -0.011 0.034 -0.022
C -2.218 -2.050 0.040 0.105 0.037 -0.062
C -1.442 -1.308 -0.845 -0.011 0.006 0.006
C 0.912 1.622 1.760 0.000 0.014 0.007
N 0.170 0.503 1.895 -0.031 -0.034 -0.016
O 1.418 2.226 2.684 0.009 0.010 0.004
H -1.027 4.679 -0.787 0.001 0.003 0.001
H -0.795 2.991 -1.511 -0.003 0.001 0.002
H 0.607 4.174 0.955 0.003 0.001 0.004
H 2.158 2.291 0.195 0.011 0.003 0.000
H 0.158 -0.226 -2.659 0.009 -0.011 0.012
H 1.531 -1.331 -2.423 0.004 -0.012 -0.008
H 1.529 -2.870 -0.426 0.004 0.015 -0.015
H 0.289 -4.449 1.312 -1.999 3.632 -2.503
H -3.265 -1.829 0.180 -0.006 -0.015 0.012
H -1.894 -0.492 -1.393 -0.001 -0.001 -0.003
H -0.292 0.076 1.113 0.012 0.007 0.024
H 0.002 0.159 2.823 0.008 0.008 -0.017